Electron affinities of radicals, calculated (gas phase, 298.15 K, machine-learned potential, ±0.7 kcal/mol):

radical: anion, electron affinity (kcal/mol)
CP(CC(=O)Nc1ccc([NH])cc1)c1cccc([N+](=O)[O-])c1: CP(CC(=O)Nc1ccc([NH-])cc1)c1cccc([N+](=O)[O-])c1, 42.4
CP(CC(=O)[N]c1ccc(N)cc1)c1cccc([N+](=O)[O-])c1: CP(CC(=O)[N-]c1ccc(N)cc1)c1cccc([N+](=O)[O-])c1, 59.7
CP([CH]C(=O)Nc1ccc(N)cc1)c1cccc([N+](=O)[O-])c1: CP([CH-]C(=O)Nc1ccc(N)cc1)c1cccc([N+](=O)[O-])c1, 59.8